Conformers, calculated (gas phase, atoms numbered as in the SMILES, hydrogens last, ±0.4 kJ/mol)

**CC(C)N1CCCC1**

conformer: shape; energy above the lowest (kJ/mol)
1: C1-C2-N4-C5 60°; 0.0
2: C1-C2-N4-C5 71°; 6.9
3: C1-C2-N4-C5 -169°; 16.2

**C[C@H]1CCN(Br)C1**

1: differs in other angles; 0.0
2: differs in other angles; 2.1
3: differs in other angles; 4.7

**C[C@H]1CCN(C#N)C1**

1: differs in other angles; 0.0
2: differs in other angles; 1.7

**C[C@H]1CCN(C(F)(F)F)C1**

1: C4-N5-C6-F7 64°; 0.0
2: C4-N5-C6-F7 -61°; 0.5

**C[C@H]1CCN(C2CC2)C1**

1: C4-N5-C6-C7 155°; 0.0
2: C4-N5-C6-C7 -87°; 0.2
3: C4-N5-C6-C7 -89°; 12.5
4: C4-N5-C6-C7 -74°; 15.0